# Heats of reaction, calculated (gas phase, 298.15 K, ±0.5 kcal/mol)

reaction: heat of reaction (kcal/mol), Gibbs energy of reaction (kcal/mol)
COC(C)(O)C(F)F ⇌ C=C(OC)C(F)F + O: 17.4, 5.9
COC(C)(O)C(F)F + ClCl ⇌ COC(C)(O)C(F)(F)Cl + Cl: -28.9, -27.9
COC(C)(O)C(F)F + C ⇌ CC(F)F + COC(C)O: 2.1, -0.5
COC(C)(O)C(F)F ⇌ COC(C)=C(F)F + O: 26.9, 14.5